# Enthalpies of homolysis, calculated (isolated molecules, 298.15 K, ±2 kJ/mol)

## BrCNCBr

| bond | radicals formed | enthalpy of homolysis (kJ/mol) |
| --- | --- | --- |
| C-Br | [Br] + [CH2]NCBr | 268 |
| C-N | [CH2]Br + [NH]CBr | 363 |
| C-H | Br[CH]NCBr + [H] | 396 |
| N-H | BrC[N]CBr + [H] | 417 |

## CC(=O)Oc1nc(S)c[nH]1

| bond | radicals formed | enthalpy of homolysis (kJ/mol) |
| --- | --- | --- |
| C-O | C[C]=O + [O]c1nc(S)c[nH]1 | 259 |
| S-H | CC(=O)Oc1nc([S])c[nH]1 + [H] | 324 |
| N-H | CC(=O)OC1=NC(S)=C[N]1 + [H] | 364 |
| C-S | CC(=O)Oc1n[c]c[nH]1 + [SH] | 388 |
| C-C | [CH3] + O=[C]Oc1nc(S)c[nH]1 | 405 |
| C-H | [CH2]C(=O)Oc1nc(S)c[nH]1 + [H] | 410 |
| C-O | CC([O])=O + Sc1c[nH][c]n1 | 444 |
| C-H | CC(=O)Oc1nc(S)[c][nH]1 + [H] | 502 |

## CC(=O)CCCCCC(C)(C)C

| bond | radicals formed | enthalpy of homolysis (kJ/mol) |
| --- | --- | --- |
| C-C | C[C]=O + [CH2]CCCCC(C)(C)C | 351 |
| C-C | [CH2]C(C)=O + [CH2]CCCC(C)(C)C | 351 |
| C-C | [CH3] + CC(C)(C)CCCCC[C]=O | 353 |
| C-C | [CH2]CCCCC(C)=O + C[C](C)C | 359 |
| C-C | C[C](C)CCCCCC(C)=O + [CH3] | 363 |
| C-C | [CH2]CCC(C)=O + [CH2]CC(C)(C)C | 370 |
| C-C | [CH2]CCCC(C)=O + [CH2]C(C)(C)C | 371 |
| C-C | [CH2]CC(C)=O + [CH2]CCC(C)(C)C | 373 |
| C-H | CC(=O)[CH]CCCCC(C)(C)C + [H] | 384 |
| C-H | [CH2]C(=O)CCCCCC(C)(C)C + [H] | 405 |
| C-H | CC(=O)CCC[CH]CC(C)(C)C + [H] | 408 |
| C-H | CC(=O)CC[CH]CCC(C)(C)C + [H] | 413 |
| C-H | CC(=O)C[CH]CCCC(C)(C)C + [H] | 415 |
| C-H | CC(=O)CCCC[CH]C(C)(C)C + [H] | 416 |
| C-H | [CH2]C(C)(C)CCCCCC(C)=O + [H] | 427 |

## C=CCC(=O)N(C)CC(=O)OC

| bond | radicals formed | enthalpy of homolysis (kJ/mol) |
| --- | --- | --- |
| C-C | [CH2]C=C + COC(=O)CN(C)[C]=O | 302 |
| C-H | C=C[CH]C(=O)N(C)CC(=O)OC + [H] | 356 |
| C-C | [CH2]N(C)C(=O)CC=C + CO[C]=O | 359 |
| C-N | C=CCC(=O)[N]C + [CH2]C(=O)OC | 363 |
| C-O | C=CCC(=O)N(C)CC([O])=O + [CH3] | 375 |
| C-N | C=CCC(=O)[N]CC(=O)OC + [CH3] | 379 |
| C-H | C=CCC(=O)N(C)[CH]C(=O)OC + [H] | 386 |
| C-N | C=CC[C]=O + C[N]CC(=O)OC | 392 |
| C-H | [CH2]N(CC(=O)OC)C(=O)CC=C + [H] | 393 |
| C-C | [CH]=C + [CH2]C(=O)N(C)CC(=O)OC | 408 |
| C-H | [CH2]OC(=O)CN(C)C(=O)CC=C + [H] | 420 |
| C-O | C=CCC(=O)N(C)C[C]=O + C[O] | 422 |
| C-H | C=[C]CC(=O)N(C)CC(=O)OC + [H] | 450 |
| C-H | [CH]=CCC(=O)N(C)CC(=O)OC + [H] | 470 |

## CCN1CCC(C#N)CC1

| bond | radicals formed | enthalpy of homolysis (kJ/mol) |
| --- | --- | --- |
| C-N | [CH2]C + N#CC1CC[N]CC1 | 339 |
| C-C | [CH3] + [CH2]N1CCC(C#N)CC1 | 343 |
| C-H | CCN1CC[C](C#N)CC1 + [H] | 379 |
| C-H | CCN1[CH]CC(C#N)CC1 + [H] | 387 |
| C-H | C[CH]N1CCC(C#N)CC1 + [H] | 387 |
| C-H | [CH2]CN1CCC(C#N)CC1 + [H] | 423 |
| C-H | CCN1C[CH]C(C#N)CC1 + [H] | 426 |
| C-C | CCN1CC[CH]CC1 + [C]#N | 504 |

## CCc1cccc(C(=O)OCBr)c1

| bond | radicals formed | enthalpy of homolysis (kJ/mol) |
| --- | --- | --- |
| C-Br | [CH2]OC(=O)c1cccc(CC)c1 + [Br] | 284 |
| C-C | [CH3] + [CH2]c1cccc(C(=O)OCBr)c1 | 327 |
| C-O | CCc1cccc(C([O])=O)c1 + [CH2]Br | 362 |
| C-H | C[CH]c1cccc(C(=O)OCBr)c1 + [H] | 374 |
| C-O | CCc1cccc([C]=O)c1 + [O]CBr | 405 |
| C-H | CCc1cccc(C(=O)O[CH]Br)c1 + [H] | 415 |
| C-H | [CH2]Cc1cccc(C(=O)OCBr)c1 + [H] | 426 |
| C-C | [CH2]C + O=C(OCBr)c1c[c]ccc1 | 431 |
| C-C | CCc1c[c]ccc1 + O=[C]OCBr | 456 |
| C-H | CCc1[c]ccc(C(=O)OCBr)c1 + [H] | 472 |
| C-H | CCc1c[c]cc(C(=O)OCBr)c1 + [H] | 473 |
| C-H | CCc1cc[c]c(C(=O)OCBr)c1 + [H] | 477 |
| C-H | CCc1[c]c(C(=O)OCBr)ccc1 + [H] | 480 |

## NC(Cl)Oc1ccccc1

| bond | radicals formed | enthalpy of homolysis (kJ/mol) |
| --- | --- | --- |
| C-O | N[CH]Cl + [O]c1ccccc1 | 277 |
| C-Cl | N[CH]Oc1ccccc1 + [Cl] | 348 |
| C-N | [NH2] + Cl[CH]Oc1ccccc1 | 377 |
| C-H | N[C](Cl)Oc1ccccc1 + [H] | 393 |
| C-O | NC([O])Cl + [c]1ccccc1 | 425 |
| N-H | [NH]C(Cl)Oc1ccccc1 + [H] | 437 |
| C-H | NC(Cl)Oc1c[c]ccc1 + [H] | 472 |
| C-H | NC(Cl)Oc1[c]cccc1 + [H] | 475 |
| C-H | NC(Cl)Oc1cc[c]cc1 + [H] | 476 |

## C#CC(C#C)NC(=O)c1ccccc1

| bond | radicals formed | enthalpy of homolysis (kJ/mol) |
| --- | --- | --- |
| C-N | C#C[CH]C#C + [NH]C(=O)c1ccccc1 | 296 |
| C-H | C#C[C](C#C)NC(=O)c1ccccc1 + [H] | 322 |
| C-N | C#CC([NH])C#C + O=[C]c1ccccc1 | 404 |
| C-C | [C]#C + C#C[CH]NC(=O)c1ccccc1 | 424 |
| C-C | C#CC(C#C)N[C]=O + [c]1ccccc1 | 426 |
| N-H | C#CC(C#C)[N]C(=O)c1ccccc1 + [H] | 451 |
| C-H | C#CC(C#C)NC(=O)c1[c]cccc1 + [H] | 464 |
| C-H | C#CC(C#C)NC(=O)c1c[c]ccc1 + [H] | 472 |
| C-H | C#CC(C#C)NC(=O)c1cc[c]cc1 + [H] | 472 |
| C-H | [C]#CC(C#C)NC(=O)c1ccccc1 + [H] | 559 |